Distorted molecules: calculated positions (Å), relaxed positions (Å), forces (eV/Å, ±0.009) and work on the way back, half of force times distance (eV); atoms in the order of the SMILES, hydrogens last

C#CC/C=N\C:

atom x y z x0 y0 z0 Fx Fy Fz work
C1 3.086 -0.361 1.088 3.015 -0.489 1.031 -12.716 3.804 -3.705 0.314
C2 1.906 -0.080 0.580 1.877 -0.174 0.786 4.332 -1.541 4.543 0.478
C3 0.374 0.166 0.459 0.504 0.183 0.451 6.657 4.129 -0.819 0.471
C4 0.042 -0.460 -0.707 0.037 -0.452 -0.844 -4.885 -0.532 -10.000 0.695
N5 -1.143 -0.121 -1.400 -1.140 -0.394 -1.315 7.888 -5.074 -1.377 0.646
C6 -2.092 0.489 -0.792 -2.135 0.342 -0.548 -4.629 -2.613 4.816 0.879
H7 3.960 -0.716 1.171 4.015 -0.759 1.257 6.195 -2.252 0.614 0.245
H8 -0.329 -0.057 1.119 -0.164 -0.111 1.263 -2.418 -1.348 4.315 0.148
H9 0.296 1.318 0.345 0.418 1.270 0.368 -0.135 -1.572 0.034 0.030
H10 0.654 -1.081 -1.456 0.782 -1.004 -1.411 -0.393 1.084 1.975 0.061
H11 -3.093 0.569 -1.226 -3.049 0.416 -1.128 0.316 -0.496 -0.027 0.044
H12 -2.067 -0.246 0.454 -2.363 -0.177 0.386 -1.458 1.605 -2.509 0.356
H13 -1.895 1.285 -0.252 -1.799 1.351 -0.297 1.246 4.803 2.144 0.170

Sum of the work: 4.536 eV. Energy above the relaxed shape: 4.952 eV

C=CC[C@@H](OC(C)=O)c1ccccc1:

atom x y z x0 y0 z0 Fx Fy Fz work
C1 1.438 0.349 3.906 1.400 0.351 3.851 -3.725 1.833 -5.311 0.219
C2 0.585 0.746 2.889 0.590 0.734 2.866 1.634 -0.646 1.071 -0.004
C3 0.976 0.732 1.408 0.978 0.740 1.421 0.771 -2.218 2.520 0.008
C4 0.136 -0.120 0.571 0.100 -0.171 0.574 -2.206 -4.537 0.505 0.156
O5 -1.250 0.405 0.661 -1.234 0.383 0.652 -0.033 -1.069 -0.327 0.013
C6 -2.256 -0.491 0.354 -2.236 -0.474 0.366 1.539 -1.934 -0.212 -0.002
C7 -3.607 0.260 0.396 -3.562 0.225 0.397 1.481 -1.887 0.296 0.066
O8 -2.013 -1.700 0.092 -2.066 -1.638 0.115 -1.314 4.009 0.785 0.168
C9 0.521 -0.273 -0.870 0.551 -0.254 -0.859 0.779 0.025 0.885 0.017
C10 0.570 0.858 -1.617 0.584 0.888 -1.660 0.323 1.554 -2.552 0.080
C11 1.038 0.755 -2.975 1.020 0.810 -2.976 -1.016 2.722 1.262 0.083
C12 1.447 -0.420 -3.520 1.432 -0.411 -3.503 -1.077 0.803 2.654 0.034
C13 1.395 -1.526 -2.737 1.396 -1.552 -2.711 0.155 -1.747 0.824 0.034
C14 0.999 -1.469 -1.428 0.952 -1.473 -1.396 -0.936 1.217 0.403 0.026
H15 2.346 0.000 3.682 2.412 0.024 3.649 3.399 -1.233 -0.609 0.107
H16 1.062 0.332 4.818 1.076 0.356 4.881 -1.246 -0.011 4.148 0.122
H17 -0.409 1.102 3.169 -0.418 1.059 3.097 0.248 -0.134 -0.288 0.012
H18 2.001 0.361 1.288 2.013 0.412 1.309 -0.101 0.359 0.115 0.010
H19 0.861 1.645 1.011 0.911 1.752 1.014 0.171 3.742 -1.211 0.203
H20 0.132 -1.216 1.014 0.074 -1.172 1.003 -0.237 2.078 -0.692 0.056
H21 -4.360 -0.499 0.347 -4.357 -0.509 0.345 -0.600 -0.106 -0.057 0.000
H22 -3.640 0.913 -0.430 -3.628 0.896 -0.458 -0.126 0.645 -1.112 0.009
H23 -3.686 0.860 1.278 -3.653 0.825 1.299 0.047 0.148 0.616 0.005
H24 0.245 1.861 -1.250 0.257 1.837 -1.256 0.269 -1.084 -0.236 0.015
H25 1.023 1.693 -3.568 1.042 1.699 -3.590 0.151 -0.818 0.341 -0.005
H26 1.741 -0.433 -4.465 1.772 -0.471 -4.527 1.263 -0.278 -3.952 0.147
H27 1.626 -2.508 -3.085 1.701 -2.505 -3.120 0.365 -0.345 -0.532 0.022
H28 0.934 -2.341 -0.850 0.896 -2.363 -0.785 0.024 -1.091 0.666 0.033

Sum of the work: 1.636 eV. Energy above the relaxed shape: 1.611 eV